**Reaction energies, computed (gas phase, 298.15 K, ±0.02 eV)**

| reaction | ΔH (eV) |
| --- | --- |
| O=CC=CC=CCCO + hydrogen bromide, Br -> O=CC=CC(Br)CCCO | -0.481 |
| O=CC=CC=CCCO -> O=CC=CC=CCC=O + hydrogen, [H][H] | 0.816 |
| O=[N+]([O-])C=CC=CCl + hydrogen chloride, Cl -> O=[N+]([O-])C(Cl)CC=CCl | -0.348 |
| O=[N+]([O-])C=CC=CCl + water, O -> O=[N+]([O-])C(O)CC=CCl | -0.494 |
| C#CC=CC=N + bromine, BrBr -> C#CC(Br)C(Br)C=N | -0.790 |
| C#CC=CC=N + water, O -> C#CC(O)CC=N | -0.216 |
| C#CC=CC=NC=O + hydrogen peroxide, OO -> C#CC=CC=NC(=O)O + water, O | -3.662 |
| C#CC=CC=NC=O + hydrogen chloride, Cl -> C#CCC(Cl)C=NC=O | -0.288 |
| C#CC=CC=NCC#N + hydrogen chloride, Cl -> C#CCC(Cl)C=NCC#N | -0.345 |
| C#CC=CC=NCC#N + water, O -> C#CCC(O)C=NCC#N | -0.304 |
| C#CC=CC=NCCl + water, O -> C#CCC(O)C=NCCl | -0.317 |
| C#CC=CC=NCCl + hydrogen, [H][H] -> C#CCCC=NCCl | -1.064 |